Computed heats of reaction (gas phase, 298.15 K, machine-learned potential, ±3 kJ/mol)

reaction	type	ΔH (kJ/mol)
N#CN1CCC(C(N)=O)CC1 + O ⇌ N + N#CN1CCC(C(=O)O)CC1	hydrolysis of the C(=O)-N bond	2.9